Bond lengths and angles of CC(C)(C)[C@H]1CCC[C@H](Br)CC1 (computed, isolated molecules, atoms numbered as in the SMILES, hydrogens last):

| bond | length (Å) |
| --- | --- |
| C1-C2 | 1.529 |
| C2-C3 | 1.530 |
| C2-C4 | 1.531 |
| C2-C5 | 1.553 |
| C5-C6 | 1.536 |
| C6-C7 | 1.528 |
| C7-C8 | 1.533 |
| C8-C9 | 1.519 |
| C9-Br10 | 1.967 |
| C9-C11 | 1.517 |
| C11-C12 | 1.532 |
| C12-C5 | 1.536 |

| angle | value (degrees) |
| --- | --- |
| C1-C2-C3 | 109.0 |
| C1-C2-C4 | 109.0 |
| C1-C2-C5 | 111.7 |
| C3-C2-C4 | 107.3 |
| C3-C2-C5 | 110.2 |
| C4-C2-C5 | 109.6 |
| C2-C5-C6 | 112.2 |
| C2-C5-C12 | 112.9 |
| C6-C5-C12 | 112.3 |
| C5-C6-C7 | 116.0 |
| C6-C7-C8 | 115.5 |
| C7-C8-C9 | 111.2 |
| C8-C9-Br10 | 109.1 |
| C8-C9-C11 | 116.4 |